**Geometry and vibrations, computed (gas phase, Å, at the energy minimum)**

**COC(=O)[C@H]1[C@H](CCO)[C@H](/C=N/[C@@H]2Cc3cnoc3C2)CC[C@@H]1F, C17H23FN2O4**

Frequencies (harmonic, cm-1): 14, 25, 33, 35, 44, 52, 66, 82, 95, 145, 148, 153, 163, 174, 211, 222, 234, 248, 265, 279, 302, 324, 338, 345, 356, 368, 376, 422, 471, 490, 508, 540, 550, 609, 631, 649, 662, 697, 723, 743, 755, 789, 803, 833, 854, 865, 871, 895, 902, 929, 932, 944, 948, 968, 980, 986, 1025, 1036, 1044, 1058, 1060, 1067, 1092, 1098, 1120, 1131, 1139, 1143, 1165, 1177, 1186, 1192, 1198, 1207, 1220, 1224, 1227, 1248, 1249, 1258, 1270, 1297, 1328, 1333, 1338, 1341, 1348, 1356, 1369, 1377, 1388, 1394, 1400, 1405, 1413, 1416, 1418, 1428, 1431, 1480, 1482, 1483, 1490, 1497, 1502, 1505, 1509, 1518, 1525, 1665, 1721, 1790, 2970, 2978, 2980, 3030, 3039, 3044, 3053, 3056, 3057, 3067, 3067, 3070, 3084, 3104, 3104, 3105, 3108, 3115, 3116, 3151, 3184, 3248, 3825
Zero-point energy: 246.4 kcal/mol
Entropy at 298.15 K (vibrations below 60 cm^-1 counted as 60): 670.5 J/(mol K)
Rotational constants (GHz): 0.451, 0.094, 0.092

47
COC(=O)[C@H]1[C@H](CCO)[C@H](/C=N/[C@@H]2Cc3cnoc3C2)CC[C@@H]1F C17H23FN2O4
C 5.06 -1.37 0.72
H -0.62 -2.52 -0.50
C -0.28 1.46 -1.44
H -1.53 2.87 -2.52
C 6.46 -1.56 0.71
H 7.23 -1.11 0.10
O -3.68 2.04 0.82
C 3.89 -0.69 0.07
H -3.04 -2.00 -0.51
C 3.18 -2.26 1.90
H 2.86 -2.21 2.94
H 2.71 -0.15 1.80
H 4.01 0.38 -0.07
O -0.77 3.78 -0.81
H -4.04 -0.46 -2.04
H 0.18 3.26 -2.51
H -2.54 -2.43 -2.15
N 1.49 -1.19 0.43
C -0.63 2.87 -1.89
C -2.42 -1.69 -1.35
H -4.46 3.16 2.30
C -1.26 0.89 -0.41
C 4.65 -2.20 1.69
H -1.25 1.59 0.43
O -4.34 -0.10 0.61
N 6.84 -2.44 1.61
H -0.23 0.82 -2.33
C -0.96 -1.58 -0.92
C -2.97 -0.37 -1.85
H -0.32 -1.36 -1.77
F -2.37 -0.07 -3.08
C -3.67 0.83 0.23
C -4.55 2.14 1.96
H 2.74 -3.15 1.44
H -4.24 1.44 2.73
H 0.69 0.41 1.47
C -0.82 -0.48 0.13
H 0.71 1.48 -1.00
C 2.76 -0.99 1.10
O 5.66 -2.86 2.26
C -2.71 0.82 -0.93
H 3.64 -1.14 -0.89
C 0.55 -0.39 0.73
H -2.93 1.72 -1.51
H -1.60 3.60 -0.36
H -5.57 1.92 1.67
H -1.50 -0.72 0.96

**COC(=O)[C@H]1[C@@H](CCO)[C@H](/C=N/[C@H]2Cc3cnoc3C2)CC[C@H]1F, C17H23FN2O4**

Frequencies (harmonic, cm-1): 17, 24, 37, 48, 64, 73, 88, 91, 111, 131, 136, 153, 169, 196, 206, 219, 231, 248, 253, 282, 296, 328, 337, 359, 378, 397, 432, 463, 471, 495, 513, 547, 596, 600, 615, 632, 650, 693, 723, 757, 770, 797, 824, 834, 851, 863, 872, 894, 897, 924, 932, 934, 954, 968, 971, 998, 1020, 1028, 1042, 1060, 1064, 1070, 1098, 1104, 1119, 1127, 1134, 1140, 1171, 1178, 1186, 1198, 1211, 1220, 1221, 1227, 1234, 1245, 1250, 1269, 1277, 1306, 1314, 1336, 1339, 1344, 1350, 1357, 1371, 1374, 1378, 1388, 1394, 1404, 1412, 1415, 1418, 1429, 1457, 1480, 1481, 1490, 1492, 1497, 1500, 1504, 1508, 1518, 1531, 1665, 1718, 1773, 2977, 2981, 3008, 3010, 3032, 3036, 3041, 3045, 3048, 3057, 3058, 3069, 3074, 3092, 3099, 3102, 3103, 3107, 3117, 3154, 3184, 3249, 3761
Zero-point energy: 246.7 kcal/mol
Entropy at 298.15 K (vibrations below 60 cm^-1 counted as 60): 661.0 J/(mol K)
Rotational constants (GHz): 0.350, 0.119, 0.116

47
COC(=O)[C@H]1[C@@H](CCO)[C@H](/C=N/[C@H]2Cc3cnoc3C2)CC[C@H]1F C17H23FN2O4
O 3.28 4.84 -1.45
H -1.80 2.31 0.54
H -2.99 -0.93 -2.70
H -1.84 -1.00 3.37
N -0.02 1.54 -0.14
C 0.65 -2.64 -0.20
H 1.40 3.09 2.02
C 1.21 3.31 -1.36
H 1.71 -5.04 -0.22
C 2.41 4.03 -0.86
H 0.54 -0.70 0.56
H -2.89 0.38 -0.54
H -3.16 -2.06 -0.47
O 1.47 -3.20 0.69
H -3.06 0.65 1.93
C -2.55 -1.92 -2.52
H -0.72 -0.61 -1.41
F -1.56 -2.95 1.71
C -0.17 -1.52 0.41
C 3.92 4.53 0.61
C -1.25 -1.01 -0.54
C -1.44 -0.69 2.41
C -2.56 -0.21 1.49
H -0.12 3.59 0.32
C 2.73 3.78 0.42
H 2.93 -3.84 -0.63
H 2.18 1.80 1.09
H 4.55 4.65 1.47
N 4.26 5.17 -0.49
C 0.60 2.84 -0.01
H -0.71 -2.46 -2.84
H 2.92 -4.56 1.00
C -1.24 1.44 0.18
C 1.76 2.81 1.03
O 0.62 -2.97 -1.36
H -3.31 -0.99 1.39
O -1.40 -2.01 -3.34
C -2.23 -2.09 -1.04
C -2.02 0.16 0.09
H -3.28 -2.67 -2.82
H 0.52 3.93 -1.93
H -1.82 -3.08 -0.89
H 0.13 -2.17 2.45
H -0.72 0.11 2.59
C 2.31 -4.23 0.16
C -0.69 -1.86 1.80
H 1.48 2.45 -1.98